# Acidities of O=C(O)CS(=O)(=O)NC[N+](=O)[O-], calculated (gas phase, 298.15 K, ±0.5 kcal/mol)

| ion formed | atom | deprotonation enthalpy (kcal/mol) |
| --- | --- | --- |
| O=C([O-])CS(=O)(=O)NC[N+](=O)[O-] | O | 316.3 |
| O=C(O)CS(=O)(=O)N[CH-][N+](=O)[O-] | C | 326.0 |
| O=C(O)CS(=O)(=O)[N-]C[N+](=O)[O-] | N | 326.2 |
| O=C(O)[CH-]S(=O)(=O)NC[N+](=O)[O-] | C | 331.5 |